Relaxed molecules, calculated positions (Å). Atoms in no particular order

atom,x (Å),y (Å),z (Å)
H1,1.418,-0.409,-4.476
H2,2.539,-0.074,-0.389
C3,-0.261,-0.076,1.777
H4,-2.097,1.052,1.777
O5,-0.549,-0.510,-1.420
C6,-0.944,-1.431,1.569
H7,0.570,-0.652,3.702
H8,-0.659,1.004,-4.886
C9,0.637,-0.304,-1.359
H10,-1.342,0.946,0.183
C11,-1.144,1.058,1.245
O12,-0.043,1.982,-3.236
O13,1.412,-0.211,-2.471
C14,-0.051,0.138,3.278
H15,-0.019,-1.093,-3.691
H16,-1.887,-1.446,2.118
H17,-0.668,2.024,1.412
H18,-1.009,0.131,3.797
H19,-1.151,-1.609,0.518
C20,1.102,-0.054,1.118
C21,-0.070,1.017,-3.951
H22,1.929,0.066,1.813
C23,0.687,-0.261,-3.681
C24,1.485,-0.143,-0.166
H25,-0.319,-2.240,1.950
H26,0.433,1.096,3.472

Bonds of each atom but hydrogen, with their lengths:
C3: C6 1.532, C11 1.533, C14 1.531, C20 1.514
O5: C9 1.205
C6: C3 1.532, H16 1.091, H19 1.086, H25 1.091
C9: O5 1.205, O13 1.359, C24 1.473
C11: C3 1.533, H4 1.091, H10 1.086, H17 1.090
O12: C21 1.201
O13: C9 1.359, C23 1.411
C14: C3 1.531, H7 1.091, H18 1.090, H26 1.091
C20: C3 1.514, H22 1.087, C24 1.343
C21: H8 1.105, O12 1.201, C23 1.510
C23: H1 1.090, O13 1.411, H15 1.091, C21 1.510
C24: H2 1.080, C9 1.473, C20 1.343

Double bonds: O5=C9, O12=C21, C20=C24

SMILES: CC(C)(C)/C=C\C(=O)OCC=O

Atoms in the order of the SMILES: C6, C3, C14, C11, C20, C24, C9, O5, O13, C23, C21, O12

---

atom,x (Å),y (Å),z (Å)
C1,-1.023,-0.361,0.055
H2,-0.313,2.120,-2.971
C3,1.150,-1.607,-0.274
O4,1.147,-1.890,2.637
H5,2.234,-2.082,1.197
N6,-0.829,0.535,-1.060
C7,-0.491,1.832,-0.823
O8,0.854,-1.720,-1.434
C9,0.307,-0.762,0.690
H10,-0.823,3.538,-2.033
C11,-0.178,2.664,-2.039
O12,2.249,-2.167,0.226
C13,0.203,-1.407,2.052
H14,-0.966,-1.795,3.443
H15,-1.554,-1.242,-0.297
O16,-1.023,-1.383,2.570
H17,-1.631,0.149,0.794
H18,0.877,0.158,0.870
H19,-0.588,0.123,-1.944
O20,-0.455,2.288,0.309
H21,0.851,3.009,-1.968

Bonds of each atom but hydrogen, with their lengths:
C1: N6 1.443, C9 1.527, H15 1.087, H17 1.084
C3: O8 1.202, C9 1.534, O12 1.331
O4: C13 1.211
N6: C1 1.443, C7 1.361, H19 1.005
C7: N6 1.361, C11 1.506, O20 1.221
O8: C3 1.202
C9: C1 1.527, C3 1.534, C13 1.511, H18 1.097
C11: H2 1.088, C7 1.506, H10 1.086, H21 1.088
O12: C3 1.331, H5 0.975
C13: O4 1.211, C9 1.511, O16 1.331
O16: C13 1.331, H14 0.967
O20: C7 1.221

Double bonds: C3=O8, O4=C13, C7=O20

SMILES: CC(=O)NCC(C(=O)O)C(=O)O

Atoms in the order of the SMILES: C11, C7, O20, N6, C1, C9, C13, O4, O16, C3, O8, O12

---

atom,x (Å),y (Å),z (Å)
H1,-2.928,-1.314,-1.024
H2,1.102,-1.261,4.397
H3,2.298,1.244,1.145
O4,-1.545,2.264,-1.033
C5,0.352,-1.424,2.519
H6,-0.107,1.484,-3.703
H7,2.201,1.350,-2.976
C8,1.877,1.623,-0.885
C9,-1.538,0.037,-1.860
H10,-0.840,-2.662,-0.406
H11,2.101,2.682,-0.803
H12,1.290,0.059,-2.211
H13,-0.227,0.465,3.361
H14,0.247,2.908,-2.694
H15,1.750,-0.210,0.150
C16,-0.712,-1.975,0.421
C17,-1.011,1.482,-1.787
C18,-1.244,0.086,1.512
C19,0.135,1.826,-2.696
C20,1.984,0.846,0.191
C21,0.170,-2.296,1.443
C22,-0.367,-0.227,2.540
O23,-1.262,-0.650,-2.819
H24,-3.053,0.349,-0.392
H25,1.472,-2.692,3.639
H26,0.723,-3.226,1.409
N27,1.286,-1.710,3.516
C28,1.432,1.140,-2.231
H29,-1.779,1.028,1.535
C30,-1.437,-0.784,0.443
C31,-2.369,-0.439,-0.696

Bonds of each atom but hydrogen, with their lengths:
O4: C17 1.210
C5: C21 1.397, C22 1.396, N27 1.396
C8: H11 1.086, C20 1.332, C28 1.498
C9: C17 1.540, O23 1.212, C31 1.507
C16: H10 1.083, C21 1.388, C30 1.394
C17: O4 1.210, C9 1.540, C19 1.503
C18: C22 1.387, H29 1.084, C30 1.392
C19: H6 1.091, H14 1.088, C17 1.503, C28 1.539
C20: H3 1.080, C8 1.332, H15 1.082
C21: C5 1.397, C16 1.388, H26 1.083
C22: C5 1.396, H13 1.083, C18 1.387
O23: C9 1.212
N27: H2 1.006, C5 1.396, H25 1.007
C28: H7 1.091, C8 1.498, H12 1.090, C19 1.539
C30: C16 1.394, C18 1.392, C31 1.512
C31: H1 1.089, C9 1.507, H24 1.087, C30 1.512

Double bonds: O4=C17, C8=C20, C9=O23
Aromatic bonds: C5:C21, C5:C22, C16:C21, C16:C30, C18:C22, C18:C30

SMILES: C=CCCC(=O)C(=O)Cc1ccc(N)cc1

Atoms in the order of the SMILES: C20, C8, C28, C19, C17, O4, C9, O23, C31, C30, C18, C22, C5, N27, C21, C16

---

atom,x (Å),y (Å),z (Å)
H1,1.537,1.172,0.757
C2,-1.325,0.046,-0.315
H3,3.046,-1.278,-0.378
H4,-3.263,0.898,-0.202
C5,0.133,0.179,0.040
C6,-2.251,1.152,0.097
H7,1.064,-1.026,-1.433
O8,-1.697,-0.938,-0.923
H9,0.537,-1.908,-0.028
H10,-2.191,1.306,1.173
H11,2.437,-1.159,1.123
C12,1.022,-0.982,-0.346
H13,-1.937,2.085,-0.367
N14,2.365,-0.791,0.184
N15,0.524,1.242,0.618

Bonds of each atom but hydrogen, with their lengths:
C2: C5 1.506, C6 1.500, O8 1.215
C5: C2 1.506, C12 1.512, N15 1.272
C6: C2 1.500, H4 1.085, H10 1.089, H13 1.088
O8: C2 1.215
C12: C5 1.512, H7 1.089, H9 1.093, N14 1.456
N14: H3 1.008, H11 1.011, C12 1.456
N15: H1 1.025, C5 1.272

Double bonds: C2=O8, C5=N15

SMILES: CC(=O)C(=N)CN

Atoms in the order of the SMILES: C6, C2, O8, C5, N15, C12, N14

---

atom,x (Å),y (Å),z (Å)
H1,1.766,-2.361,0.140
H2,1.076,1.478,-2.933
S3,-0.594,0.042,-1.943
S4,0.798,-1.422,-1.777
H5,-2.761,-0.340,1.575
F6,1.388,3.375,-1.081
H7,-2.301,-1.996,2.012
C8,1.094,-1.510,0.027
H9,-0.409,2.312,-2.437
F10,2.163,1.376,-0.667
O11,-0.125,0.427,1.609
H12,1.583,-0.604,0.365
H13,0.407,2.013,0.014
C14,-2.017,-0.949,2.086
N15,-0.100,-1.689,0.795
C16,-0.670,-0.655,1.480
H17,-1.999,-0.649,3.130
H18,-0.657,-2.507,0.623
C19,0.341,1.579,-2.137
C20,1.017,2.078,-0.884

Bonds of each atom but hydrogen, with their lengths:
S3: S4 2.027, C19 1.809
S4: S3 2.027, C8 1.830
F6: C20 1.363
C8: H1 1.090, S4 1.830, H12 1.084, N15 1.431
F10: C20 1.361
O11: C16 1.218
C14: H5 1.089, H7 1.087, C16 1.506, H17 1.086
N15: C8 1.431, C16 1.365, H18 1.004
C16: O11 1.218, C14 1.506, N15 1.365
C19: H2 1.088, S3 1.809, H9 1.091, C20 1.509
C20: F6 1.363, F10 1.361, H13 1.088, C19 1.509

Double bond: O11=C16

SMILES: CC(=O)NCSSCC(F)F

Atoms in the order of the SMILES: C14, C16, O11, N15, C8, S4, S3, C19, C20, F6, F10

---

atom,x (Å),y (Å),z (Å)
H1,1.552,-1.008,-0.727
H2,0.828,-3.330,-1.038
H3,2.065,0.977,-0.252
H4,2.613,3.582,1.422
C5,0.029,1.082,0.218
H6,0.330,4.058,0.810
C7,1.250,1.622,0.062
H8,-1.494,-4.000,-0.499
C9,-0.354,-0.321,0.004
C10,0.128,-2.598,-0.661
C11,-2.074,-2.027,0.119
C12,-1.662,-0.712,0.297
C13,0.537,-1.285,-0.482
Si14,1.586,3.414,0.374
H15,-0.786,1.724,0.540
C16,-1.179,-2.976,-0.360
H17,-3.091,-2.310,0.353
H18,2.080,4.082,-0.848
H19,-2.361,0.026,0.670

Bonds of each atom but hydrogen, with their lengths:
C5: C7 1.344, C9 1.470, H15 1.086
C7: H3 1.086, C5 1.344, Si14 1.850
C9: C5 1.470, C12 1.396, C13 1.400
C10: H2 1.081, C13 1.387, C16 1.393
C11: C12 1.389, C16 1.390, H17 1.081
C12: C9 1.396, C11 1.389, H19 1.083
C13: H1 1.080, C9 1.400, C10 1.387
Si14: H4 1.477, H6 1.477, C7 1.850, H18 1.478
C16: H8 1.080, C10 1.393, C11 1.390

Double bond: C5=C7
Aromatic bonds: C9:C12, C9:C13, C10:C13, C10:C16, C11:C12, C11:C16

SMILES: [SiH3]/C=C/c1ccccc1

Atoms in the order of the SMILES: Si14, C7, C5, C9, C12, C11, C16, C10, C13

---

atom,x (Å),y (Å),z (Å)
C1,0.832,-0.320,-1.260
H2,-1.357,-3.613,-0.498
H3,-1.836,0.824,0.680
O4,1.068,0.528,-0.106
S5,-0.543,1.778,2.449
O6,-0.064,2.223,-1.077
H7,1.650,-2.039,-0.267
H8,-0.194,-1.321,1.263
H9,0.481,-2.397,-1.545
C10,-1.406,-2.857,0.276
H11,-1.918,-3.140,1.186
C12,0.702,-1.728,-0.711
C13,1.965,-0.153,-2.246
C14,-0.390,-1.809,0.315
O15,-1.709,-1.539,-0.198
H16,1.813,-0.815,-3.098
H17,-2.817,1.406,2.045
H18,-0.111,-0.011,-1.705
O19,-0.140,0.400,2.807
H20,0.433,3.480,1.095
C21,0.513,1.742,-0.134
H22,2.917,-0.402,-1.777
H23,1.610,2.249,1.655
H24,-2.155,2.581,0.871
C25,-1.984,1.638,1.388
C26,0.635,2.417,1.200
H27,2.004,0.872,-2.609

Bonds of each atom but hydrogen, with their lengths:
C1: O4 1.451, C12 1.517, C13 1.511, H18 1.088
O4: C1 1.451, C21 1.335
S5: O19 1.480, C25 1.795, C26 1.832
O6: C21 1.206
C10: H2 1.083, H11 1.082, C14 1.460, O15 1.433
C12: C1 1.517, H7 1.092, H9 1.092, C14 1.501
C13: C1 1.511, H16 1.090, H22 1.090, H27 1.088
C14: H8 1.084, C10 1.460, C12 1.501, O15 1.441
O15: C10 1.433, C14 1.441
O19: S5 1.480
C21: O4 1.335, O6 1.206, C26 1.500
C25: H3 1.089, S5 1.795, H17 1.086, H24 1.089
C26: S5 1.832, H20 1.087, C21 1.500, H23 1.089

Double bonds: S5=O19, O6=C21

SMILES: C[C@@H](C[C@@H]1CO1)OC(=O)C[S@@](C)=O

Atoms in the order of the SMILES: C13, C1, C12, C14, C10, O15, O4, C21, O6, C26, S5, C25, O19

---

atom,x (Å),y (Å),z (Å)
C1,0.700,1.816,0.161
H2,-0.682,3.766,-2.062
C3,1.841,-0.288,-0.274
H4,0.203,-4.445,2.397
H5,2.391,-2.292,-0.708
C6,0.014,-4.501,1.329
C7,2.108,-1.723,0.171
N8,1.049,0.455,0.523
O9,2.386,0.138,-1.279
H10,-2.171,0.423,-0.596
H11,-0.158,1.350,-1.741
O12,0.264,-1.936,1.725
H13,0.549,-0.026,1.254
C14,1.016,-2.436,0.921
C15,-2.431,2.597,-1.203
C16,-1.848,1.436,-0.366
H17,-3.270,3.151,-0.789
H18,2.977,-1.697,0.834
H19,0.127,-5.518,0.971
O20,0.992,-3.735,0.613
H21,0.426,2.343,1.076
H22,-0.946,3.937,-0.316
C23,-0.441,1.877,-0.829
C24,-1.037,3.260,-1.167
H25,1.587,2.290,-0.258
H26,-2.684,2.267,-2.209
H27,-1.978,1.617,0.702
H28,-0.983,-4.126,1.120

Bonds of each atom but hydrogen, with their lengths:
C1: N8 1.451, H21 1.091, C23 1.512, H25 1.089
C3: C7 1.526, N8 1.347, O9 1.220
C6: H4 1.086, H19 1.084, O20 1.434, H28 1.086
C7: C3 1.526, H5 1.085, C14 1.504, H18 1.093
N8: C1 1.451, C3 1.347, H13 1.008
O9: C3 1.220
O12: C14 1.209
C14: C7 1.504, O12 1.209, O20 1.335
C15: C16 1.545, H17 1.087, C24 1.544, H26 1.089
C16: H10 1.088, C15 1.545, C23 1.545, H27 1.091
O20: C6 1.434, C14 1.335
C23: C1 1.512, H11 1.091, C16 1.545, C24 1.543
C24: H2 1.088, C15 1.544, H22 1.091, C23 1.543

Double bonds: C3=O9, O12=C14

SMILES: COC(=O)CC(=O)NCC1CCC1

Atoms in the order of the SMILES: C6, O20, C14, O12, C7, C3, O9, N8, C1, C23, C24, C15, C16